Heats of reaction (computed, isolated molecules, 298.15 K, ±3 kJ/mol):

| reaction | reaction enthalpy (kJ/mol) | Gibbs energy of reaction (kJ/mol) |
| --- | --- | --- |
| C=CCNS(=O)(=O)CCC + [H][H] ⇌ CCCNS(=O)(=O)CCC | -130.1 | -94.2 |
| C=CCNS(=O)(=O)CCC + C ⇌ C=CCNS(=O)(=O)CC + CC | 9.7 | 6.2 |
| C=CCNS(=O)(=O)CCC + C ⇌ C=CCNS(C)(=O)=O + CCC | 16.2 | 8.2 |
| C=CCNS(=O)(=O)CCC + BrBr ⇌ CCCS(=O)(=O)NCC(Br)CBr | -120.8 | -69.2 |
| C=CCNS(=O)(=O)CCC + Br ⇌ CCCS(=O)(=O)NCCCBr | -79.2 | -30.3 |
| C=CCNS(=O)(=O)CCC + Cl ⇌ CCCS(=O)(=O)NCC(C)Cl | -81.9 | -34.7 |
| C=CCNS(=O)(=O)CCC + Cl ⇌ CCCS(=O)(=O)NCCCCl | -66.5 | -19.8 |
| C=CCNS(=O)(=O)CCC + ClCl ⇌ C=CCNS(=O)(=O)CC(C)Cl + Cl | -123.8 | -119.1 |